Calculated positions (Å) and forces (eV/Å, ±0.009), a distorted molecule. Atoms in the order of the SMILES, hydrogens last

OB(O)OCc1cccs1:

Energy above the relaxed shape: 0.806 eV

O1: at (0.181, -2.123, -0.612); force (1.821, -2.686, -1.634)
B2: at (1.036, -1.502, -1.447); force (0.063, 1.849, -0.679)
O3: at (2.037, -2.143, -2.042); force (0.937, -1.381, -0.239)
O4: at (0.977, -0.155, -1.817); force (0.127, -1.372, 0.751)
C5: at (-0.137, 0.597, -1.415); force (1.321, 2.049, -0.429)
C6: at (-0.242, 0.889, 0.051); force (1.805, -0.639, -2.248)
C7: at (-1.286, 0.601, 0.793); force (-2.362, -0.466, 2.183)
C8: at (-1.051, 0.874, 2.176); force (-3.859, 0.333, 1.695)
C9: at (0.133, 1.446, 2.346); force (2.183, 0.505, 4.083)
S10: at (1.064, 1.488, 0.981); force (1.058, 0.324, -1.532)
H11: at (-0.309, -1.534, -0.147); force (-2.465, 2.500, 2.308)
H12: at (2.096, -3.050, -1.723); force (0.078, 0.232, -0.199)
H13: at (0.059, 1.559, -1.909); force (-0.527, -0.163, -0.076)
H14: at (-1.022, 0.165, -1.816); force (-1.003, -0.247, -0.024)
H15: at (-2.241, 0.266, 0.429); force (-0.037, -0.231, -0.224)
H16: at (-1.861, 0.885, 3.030); force (1.774, -0.405, -1.959)
H17: at (0.618, 1.695, 3.355); force (-0.913, -0.204, -1.777)